Isomers (computed, isolated molecules, 298.15 K):

**C9H17NO (±0.5 kcal/mol)**

isomer: ΔH relative to the lowest isomer listed (kcal/mol)
- ON[C@@]12CCCC[C@@H]1CCC2: 15.7
- C1CC[C@@H]2CNC[C@H]2COC1: 8.6
- C1COC[C@@H]2CCNC[C@H]2C1: 2.2
- CC(C)N1CC[C@@H]2COC[C@@H]21: 1.9
- CO[C@@H]1CC[C@@H]2CCCN[C@H]21: 0.0

**C9H19NO (±0.2 kcal/mol)**

- CC(C)[C@@H]1CCC[C@@H](CN)O1: 2.3
- CC(C)[C@@H]1CCC[C@H](CN)O1: 0.0